Relaxed molecules: computed positions (Å); atoms in no particular order

{"atoms": ["H", "H", "C", "O", "H", "O", "C", "N", "H", "H", "H", "H", "C", "H", "N"],
 "positions": [[-0.175, -1.561, -2.559], [-1.601, 0.755, 1.827], [0.108, -1.987, -1.596], [-0.948, 1.305, 2.273], [1.458, 0.635, 0.988], [-1.281, -0.017, -0.276], [-0.188, 1.891, 1.247], [0.628, 0.95, 0.514], [1.678, -0.765, -0.894], [-0.787, -2.373, -1.12], [-0.831, 2.395, 0.528], [0.474, 2.614, 1.716], [-0.064, -0.031, -0.175], [0.809, -2.802, -1.753], [0.719, -1.008, -0.719]]}

Bonds of each atom but hydrogen, with their lengths:
C3: H1 1.090, H10 1.085, H14 1.086, N15 1.449
O4: H2 0.963, C7 1.405
O6: C13 1.221
C7: O4 1.405, N8 1.445, H11 1.088, H12 1.087
N8: H5 1.006, C7 1.445, C13 1.384
C13: O6 1.221, N8 1.384, N15 1.365
N15: C3 1.449, H9 1.005, C13 1.365

Double bond: O6=C13

SMILES: CNC(=O)NCO

Atoms in the order of the SMILES: C3, N15, C13, O6, N8, C7, O4

{"atoms": ["H", "H", "N", "C", "H", "C", "N", "H", "C", "C", "H", "H", "H", "H", "H", "C", "C", "C", "N", "C", "C", "C", "C", "H", "H", "C"],
 "positions": [[-0.16, 1.961, 3.433], [-2.03, 4.217, 1.412], [0.31, 0.673, 1.927], [0.309, -0.451, -0.232], [2.908, -3.517, -2.89], [1.643, -2.418, -0.662], [-1.646, 4.072, 4.535], [2.303, -3.195, -0.295], [-0.04, -0.425, -1.58], [1.16, -1.464, 0.219], [1.436, -1.491, 1.264], [-0.688, 0.355, -1.955], [0.167, -1.346, -3.502], [1.413, -4.426, -2.716], [-3.229, 3.076, 2.002], [-1.215, 1.524, 0.485], [1.297, -2.398, -2.015], [1.822, -3.444, -2.956], [-0.372, 1.683, 2.491], [0.448, -1.387, -2.457], [-2.18, 3.363, 2.073], [-0.196, 0.565, 0.698], [-1.294, 2.224, 1.666], [1.56, -3.213, -3.986], [-1.814, 1.677, -0.395], [-1.909, 3.787, 3.446]]}

Bonds of each atom but hydrogen, with their lengths:
N3: N19 1.343, C22 1.333
C4: C9 1.393, C10 1.398, C22 1.467
C6: H8 1.084, C10 1.385, C17 1.397
N7: C26 1.156
C9: C4 1.393, H12 1.081, C20 1.390
C10: C4 1.398, C6 1.385, H11 1.081
C16: C22 1.415, C23 1.375, H25 1.075
C17: C6 1.397, C18 1.502, C20 1.392
C18: H5 1.090, H14 1.091, C17 1.502, H24 1.088
N19: H1 1.005, N3 1.343, C23 1.350
C20: C9 1.390, H13 1.083, C17 1.392
C21: H2 1.090, H15 1.090, C23 1.499, C26 1.462
C22: N3 1.333, C4 1.467, C16 1.415
C23: C16 1.375, N19 1.350, C21 1.499
C26: N7 1.156, C21 1.462

Triple bond: N7#C26
Aromatic bonds: N3:N19, N3:C22, C4:C9, C4:C10, C6:C10, C6:C17, C9:C20, C16:C22, C16:C23, C17:C20, N19:C23

SMILES: Cc1ccc(-c2cc(CC#N)[nH]n2)cc1

Atoms in the order of the SMILES: C18, C17, C20, C9, C4, C22, C16, C23, C21, C26, N7, N19, N3, C10, C6

{"atoms": ["H", "C", "H", "C", "H", "H", "H", "H", "C", "H", "H", "O", "C", "H", "C", "N", "C", "H", "C", "C", "C", "S", "H", "C", "H", "H"],
 "positions": [[-0.048, -2.797, 1.895], [-0.887, -2.126, -1.316], [2.232, -0.055, 1.358], [-0.898, -0.953, 1.2], [3.068, 0.716, -1.324], [-0.031, -3.843, -0.349], [-1.941, 1.424, 1.335], [-0.856, 2.082, -1.442], [-0.87, 2.202, -0.358], [3.104, 1.73, 0.153], [-0.895, -0.494, 2.181], [1.27, 1.379, -0.745], [-0.404, -2.837, -0.221], [2.088, -1.003, 0.021], [-0.415, -2.249, 1.039], [2.612, -0.249, 0.443], [2.611, 0.911, -0.361], [-1.189, 3.212, -0.113], [0.522, 1.982, 0.164], [-1.371, -0.834, -1.148], [-1.844, 1.191, 0.275], [0.978, 2.379, 1.687], [-0.889, -2.578, -2.297], [-1.381, -0.231, 0.111], [-2.823, 1.326, -0.187], [-1.743, -0.285, -2.005]]}

Bonds of each atom but hydrogen, with their lengths:
C2: C13 1.392, C20 1.390, H23 1.080
C4: H11 1.083, C15 1.392, C24 1.393
C9: H8 1.091, H18 1.087, C19 1.503, C21 1.540
O12: C17 1.471, C19 1.323
C13: C2 1.392, H6 1.081, C15 1.390
C15: H1 1.081, C4 1.392, C13 1.390
N16: H3 1.010, H14 1.011, C17 1.411
C17: H5 1.084, H10 1.085, O12 1.471, N16 1.411
C19: C9 1.503, O12 1.323, S22 1.639
C20: C2 1.390, C24 1.396, H26 1.084
C21: H7 1.090, C9 1.540, C24 1.504, H25 1.091
S22: C19 1.639
C24: C4 1.393, C20 1.396, C21 1.504

Double bond: C19=S22
Aromatic bonds: C2:C13, C2:C20, C4:C15, C4:C24, C13:C15, C20:C24

SMILES: NCOC(=S)CCc1ccccc1

Atoms in the order of the SMILES: N16, C17, O12, C19, S22, C9, C21, C24, C4, C15, C13, C2, C20